## Bonds broken and formed, computed (gas phase, 298.15 K, bond dissociation enthalpies in kcal/mol, from a machine-learned potential, ±0.5 kcal/mol)

CC(F)S + C (methane) → CCC(F)S + [H][H] (hydrogen); broken C-H in CC(F)S 102.1, C-H in C (methane) 104.7; formed C-C in CCC(F)S 90.1, H-H in [H][H] (hydrogen) 104.1; ΔH 206.8 - 194.2 = 12.6 kcal/mol

O=C(O)NC1CCC1 + Br (hydrogen bromide) → O=C(O)Br + NC1CCC1 (aminocyclobutane); broken C-N in O=C(O)NC1CCC1 101.4, Br-H in Br (hydrogen bromide) 87.2; formed C-Br in O=C(O)Br 68.8, N-H in NC1CCC1 (aminocyclobutane) 99.8; ΔH 188.6 - 168.6 = 20.0 kcal/mol

CCCc1ccccc1 + Cl (hydrogen chloride) → Clc1ccccc1 (chlorobenzene) + CCC (propane); broken C-C in CCCc1ccccc1 102.6, Cl-H in Cl (hydrogen chloride) 103.0; formed C-Cl in Clc1ccccc1 (chlorobenzene) 96.9, C-H in CCC (propane) 101.4; ΔH 205.6 - 198.3 = 7.3 kcal/mol

C#CC(C=C)C=O + OO (hydrogen peroxide) → C#CC(C=O)C=CO + O (water); broken C-H in C#CC(C=C)C=O 112.6, O-O in OO (hydrogen peroxide) 50.1; formed C-O in C#CC(C=O)C=CO 111.3, H-O in O (water) 118.6; ΔH 162.7 - 229.9 = -67.2 kcal/mol